Bond lengths and angles, computed (gas phase, atoms numbered as in the SMILES, hydrogens last):

**CON1CCN(F)CC1**

{"bond": "C1-O2", "length_angstrom": 1.415}
{"bond": "O2-N3", "length_angstrom": 1.432}
{"bond": "N3-C4", "length_angstrom": 1.458}
{"bond": "C4-C5", "length_angstrom": 1.518}
{"bond": "C5-N6", "length_angstrom": 1.456}
{"bond": "N6-F7", "length_angstrom": 1.434}
{"bond": "N6-C8", "length_angstrom": 1.456}
{"bond": "C8-C9", "length_angstrom": 1.518}
{"bond": "C9-N3", "length_angstrom": 1.458}

{"angle": "C1-O2-N3", "value_degrees": 108.1}
{"angle": "O2-N3-C4", "value_degrees": 106.1}
{"angle": "O2-N3-C9", "value_degrees": 106.2}
{"angle": "C4-N3-C9", "value_degrees": 109.8}
{"angle": "N3-C4-C5", "value_degrees": 108.6}
{"angle": "C4-C5-N6", "value_degrees": 107.4}
{"angle": "C5-N6-F7", "value_degrees": 104.4}
{"angle": "C5-N6-C8", "value_degrees": 109.8}
{"angle": "F7-N6-C8", "value_degrees": 104.4}
{"angle": "N6-C8-C9", "value_degrees": 107.4}
{"angle": "C8-C9-N3", "value_degrees": 108.6}

**CO[C@@H]1CCC(=O)[C@H](C)C1**

{"bond": "C1-O2", "length_angstrom": 1.410}
{"bond": "O2-C3", "length_angstrom": 1.415}
{"bond": "C3-C4", "length_angstrom": 1.524}
{"bond": "C4-C5", "length_angstrom": 1.531}
{"bond": "C5-C6", "length_angstrom": 1.512}
{"bond": "C6=O7", "length_angstrom": 1.211}
{"bond": "C6-C8", "length_angstrom": 1.518}
{"bond": "C8-C9", "length_angstrom": 1.517}
{"bond": "C8-C10", "length_angstrom": 1.533}
{"bond": "C10-C3", "length_angstrom": 1.517}

{"angle": "C1-O2-C3", "value_degrees": 113.6}
{"angle": "O2-C3-C4", "value_degrees": 112.3}
{"angle": "O2-C3-C10", "value_degrees": 106.8}
{"angle": "C4-C3-C10", "value_degrees": 110.5}
{"angle": "C3-C4-C5", "value_degrees": 110.8}
{"angle": "C4-C5-C6", "value_degrees": 110.6}
{"angle": "C5-C6-O7", "value_degrees": 122.4}
{"angle": "C5-C6-C8", "value_degrees": 114.8}
{"angle": "O7-C6-C8", "value_degrees": 122.8}
{"angle": "C6-C8-C9", "value_degrees": 112.3}
{"angle": "C6-C8-C10", "value_degrees": 109.0}
{"angle": "C9-C8-C10", "value_degrees": 112.2}
{"angle": "C8-C10-C3", "value_degrees": 112.6}

**CC(=O)O[C@@H]1CC[C@@H](C2CC2)C1=O**

{"bond": "C1-C2", "length_angstrom": 1.497}
{"bond": "C2=O3", "length_angstrom": 1.205}
{"bond": "C2-O4", "length_angstrom": 1.347}
{"bond": "O4-C5", "length_angstrom": 1.426}
{"bond": "C5-C6", "length_angstrom": 1.523}
{"bond": "C6-C7", "length_angstrom": 1.535}
{"bond": "C7-C8", "length_angstrom": 1.533}
{"bond": "C8-C9", "length_angstrom": 1.498}
{"bond": "C9-C10", "length_angstrom": 1.498}
{"bond": "C10-C11", "length_angstrom": 1.504}
{"bond": "C8-C12", "length_angstrom": 1.521}
{"bond": "C12=O13", "length_angstrom": 1.203}
{"bond": "C12-C5", "length_angstrom": 1.537}
{"bond": "C11-C9", "length_angstrom": 1.504}

{"angle": "C1-C2-O3", "value_degrees": 125.8}
{"angle": "C1-C2-O4", "value_degrees": 111.0}
{"angle": "O3-C2-O4", "value_degrees": 123.2}
{"angle": "C2-O4-C5", "value_degrees": 115.5}
{"angle": "O4-C5-C6", "value_degrees": 116.7}
{"angle": "O4-C5-C12", "value_degrees": 113.6}
{"angle": "C6-C5-C12", "value_degrees": 105.2}
{"angle": "C5-C6-C7", "value_degrees": 102.6}
{"angle": "C6-C7-C8", "value_degrees": 104.5}
{"angle": "C7-C8-C9", "value_degrees": 116.1}
{"angle": "C7-C8-C12", "value_degrees": 103.3}
{"angle": "C9-C8-C12", "value_degrees": 114.2}
{"angle": "C8-C9-C10", "value_degrees": 119.4}
{"angle": "C8-C9-C11", "value_degrees": 119.0}

**CC(=O)O[C@@H]1CC[C@H](C2CC2)C1=O**

{"bond": "C1-C2", "length_angstrom": 1.497}
{"bond": "C2=O3", "length_angstrom": 1.204}
{"bond": "C2-O4", "length_angstrom": 1.348}
{"bond": "O4-C5", "length_angstrom": 1.423}
{"bond": "C5-C6", "length_angstrom": 1.522}
{"bond": "C6-C7", "length_angstrom": 1.537}
{"bond": "C7-C8", "length_angstrom": 1.536}
{"bond": "C8-C9", "length_angstrom": 1.511}
{"bond": "C9-C10", "length_angstrom": 1.502}
{"bond": "C10-C11", "length_angstrom": 1.507}
{"bond": "C8-C12", "length_angstrom": 1.524}
{"bond": "C12=O13", "length_angstrom": 1.203}
{"bond": "C12-C5", "length_angstrom": 1.535}
{"bond": "C11-C9", "length_angstrom": 1.497}

{"angle": "C1-C2-O3", "value_degrees": 125.8}
{"angle": "C1-C2-O4", "value_degrees": 110.8}
{"angle": "O3-C2-O4", "value_degrees": 123.3}
{"angle": "C2-O4-C5", "value_degrees": 116.0}
{"angle": "O4-C5-C6", "value_degrees": 117.6}
{"angle": "O4-C5-C12", "value_degrees": 114.0}
{"angle": "C6-C5-C12", "value_degrees": 105.0}
{"angle": "C5-C6-C7", "value_degrees": 102.2}
{"angle": "C6-C7-C8", "value_degrees": 105.0}
{"angle": "C7-C8-C9", "value_degrees": 113.0}
{"angle": "C7-C8-C12", "value_degrees": 103.7}
{"angle": "C9-C8-C12", "value_degrees": 109.7}
{"angle": "C8-C9-C10", "value_degrees": 118.6}
{"angle": "C8-C9-C11", "value_degrees": 119.0}

**O=C(O)CNc1cccc(C(=O)O)c1**

{"bond": "O1=C2", "length_angstrom": 1.202}
{"bond": "C2-O3", "length_angstrom": 1.342}
{"bond": "C2-C4", "length_angstrom": 1.505}
{"bond": "C4-N5", "length_angstrom": 1.433}
{"bond": "N5-C6", "length_angstrom": 1.383}
{"bond": "C6:C7", "length_angstrom": 1.400}
{"bond": "C7:C8", "length_angstrom": 1.392}
{"bond": "C8:C9", "length_angstrom": 1.386}
{"bond": "C9:C10", "length_angstrom": 1.397}
{"bond": "C10-C11", "length_angstrom": 1.484}
{"bond": "C11=O12", "length_angstrom": 1.205}
{"bond": "C11-O13", "length_angstrom": 1.349}
{"bond": "C10:C14", "length_angstrom": 1.387}
{"bond": "C14:C6", "length_angstrom": 1.398}

{"angle": "O1-C2-O3", "value_degrees": 123.6}
{"angle": "O1-C2-C4", "value_degrees": 125.0}
{"angle": "O3-C2-C4", "value_degrees": 111.3}
{"angle": "C2-C4-N5", "value_degrees": 109.2}
{"angle": "C4-N5-C6", "value_degrees": 120.6}
{"angle": "N5-C6-C7", "value_degrees": 121.9}
{"angle": "N5-C6-C14", "value_degrees": 119.4}
{"angle": "C7-C6-C14", "value_degrees": 118.6}
{"angle": "C6-C7-C8", "value_degrees": 120.4}
{"angle": "C7-C8-C9", "value_degrees": 121.0}
{"angle": "C8-C9-C10", "value_degrees": 118.5}
{"angle": "C9-C10-C11", "value_degrees": 121.8}
{"angle": "C9-C10-C14", "value_degrees": 121.0}
{"angle": "C11-C10-C14", "value_degrees": 117.2}

**C=C/C=C(/C=C)C(=O)Cc1ccccc1**

{"bond": "C1=C2", "length_angstrom": 1.340}
{"bond": "C2-C3", "length_angstrom": 1.448}
{"bond": "C3=C4", "length_angstrom": 1.350}
{"bond": "C4-C5", "length_angstrom": 1.456}
{"bond": "C5=C6", "length_angstrom": 1.340}
{"bond": "C4-C7", "length_angstrom": 1.502}
{"bond": "C7=O8", "length_angstrom": 1.211}
{"bond": "C7-C9", "length_angstrom": 1.521}
{"bond": "C9-C10", "length_angstrom": 1.509}
{"bond": "C10:C11", "length_angstrom": 1.395}
{"bond": "C11:C12", "length_angstrom": 1.390}
{"bond": "C12:C13", "length_angstrom": 1.392}
{"bond": "C13:C14", "length_angstrom": 1.390}
{"bond": "C14:C15", "length_angstrom": 1.391}
{"bond": "C15:C10", "length_angstrom": 1.393}

{"angle": "C1-C2-C3", "value_degrees": 122.5}
{"angle": "C2-C3-C4", "value_degrees": 125.7}
{"angle": "C3-C4-C5", "value_degrees": 121.4}
{"angle": "C3-C4-C7", "value_degrees": 120.9}
{"angle": "C5-C4-C7", "value_degrees": 117.7}
{"angle": "C4-C5-C6", "value_degrees": 124.9}
{"angle": "C4-C7-O8", "value_degrees": 122.2}
{"angle": "C4-C7-C9", "value_degrees": 116.2}
{"angle": "O8-C7-C9", "value_degrees": 121.6}
{"angle": "C7-C9-C10", "value_degrees": 107.9}
{"angle": "C9-C10-C11", "value_degrees": 119.8}
{"angle": "C9-C10-C15", "value_degrees": 121.0}
{"angle": "C11-C10-C15", "value_degrees": 119.1}
{"angle": "C10-C11-C12", "value_degrees": 120.5}